Conformers, calculated (gas phase, atoms numbered as in the SMILES, hydrogens last, ±0.4 kJ/mol):

C=C[C@H]1CC[C@H](c2ccc(C#N)cc2)C1:

| conformer | shape | ΔE (kJ/mol) |
| --- | --- | --- |
| 1 | C1-C2-C3-C4 121°; C5-C6-C7-C8 111° | 0.0 |
| 2 | C1-C2-C3-C4 123°; C5-C6-C7-C8 -19° | 2.2 |
| 3 | C1-C2-C3-C4 4°; C5-C6-C7-C8 112° | 3.2 |
| 4 | C1-C2-C3-C4 -127°; C5-C6-C7-C8 -67° | 3.5 |
| 5 | C1-C2-C3-C4 121°; C5-C6-C7-C8 -169° | 3.7 |

C=C[C@H]1CC[C@@H](c2ccc(C#N)cc2)C1:

| conformer | shape | ΔE (kJ/mol) |
| --- | --- | --- |
| 1 | C1-C2-C3-C4 122°; C5-C6-C7-C8 -129° | 0.0 |
| 2 | C1-C2-C3-C4 121°; C5-C6-C7-C8 -49° | 2.5 |
| 3 | C1-C2-C3-C4 -123°; C5-C6-C7-C8 -126° | 2.5 |
| 4 | C1-C2-C3-C4 4°; C5-C6-C7-C8 53° | 2.9 |
| 5 | C1-C2-C3-C4 -125°; C5-C6-C7-C8 -124° | 4.5 |

CN(C)/C=C/C=C/P(C)C:

| conformer | shape | ΔE (kJ/mol) |
| --- | --- | --- |
| 1 | C1-N2-C4-C5 -9°; C4-C5-C6-C7 180°; C6-C7-P8-C9 -130° | 0.0 |
| 2 | C1-N2-C4-C5 6°; C4-C5-C6-C7 -27°; C6-C7-P8-C9 -125° | 11.9 |
| 3 | C1-N2-C4-C5 153°; C4-C5-C6-C7 24°; C6-C7-P8-C9 -135° | 14.9 |

CN(C)/C=C/C=C\P(C)C:

| conformer | shape | ΔE (kJ/mol) |
| --- | --- | --- |
| 1 | C1-N2-C4-C5 -150°; C4-C5-C6-C7 -180°; C6-C7-P8-C9 -131° | 0.0 |
| 2 | C1-N2-C4-C5 8°; C4-C5-C6-C7 -29°; C6-C7-P8-C9 -158° | 17.2 |
| 3 | C1-N2-C4-C5 9°; C4-C5-C6-C7 -179°; C6-C7-P8-C9 -53° | 17.6 |
| 4 | C1-N2-C4-C5 153°; C4-C5-C6-C7 6°; C6-C7-P8-C9 178° | 18.1 |

CN(C)/C=C\C=C/P(C)C:

| conformer | shape | ΔE (kJ/mol) |
| --- | --- | --- |
| 1 | C1-N2-C4-C5 4°; C4-C5-C6-C7 177°; C6-C7-P8-C9 135° | 0.0 |
| 2 | C1-N2-C4-C5 152°; C4-C5-C6-C7 173°; C6-C7-P8-C9 -87° | 1.2 |
| 3 | C1-N2-C4-C5 -152°; C4-C5-C6-C7 -170°; C6-C7-P8-C9 80° | 1.3 |
| 4 | C1-N2-C4-C5 -150°; C4-C5-C6-C7 178°; C6-C7-P8-C9 -98° | 1.7 |

CN(C)/C=C\C=C\P(C)C:

| conformer | shape | ΔE (kJ/mol) |
| --- | --- | --- |
| 1 | C1-N2-C4-C5 152°; C4-C5-C6-C7 178°; C6-C7-P8-C9 131° | 0.0 |
| 2 | C1-N2-C4-C5 -149°; C4-C5-C6-C7 -177°; C6-C7-P8-C9 -119° | 3.8 |
| 3 | C1-N2-C4-C5 -166°; C4-C5-C6-C7 -174°; C6-C7-P8-C9 17° | 6.5 |